Electron affinities of radicals, calculated (isolated molecules, 298.15 K, ±0.02 eV)

{"radical": "[NH]c1coc(CO)n1", "anion": "[NH-]c1coc(CO)n1", "electron_affinity_ev": 1.559}
{"radical": "CC(=O)NCNC(=O)[C](N)S", "anion": "CC(=O)NCNC(=O)[C-](N)S", "electron_affinity_ev": 1.644}
{"radical": "C[N]C1(C=O)CCSC1", "anion": "C[N-]C1(C=O)CCSC1", "electron_affinity_ev": 1.815}
{"radical": "[CH2]C(=O)NCNC(=O)C(N)S", "anion": "[CH2-]C(=O)NCNC(=O)C(N)S", "electron_affinity_ev": 2.068}
{"radical": "CCOC1CCC[C]1C(=O)Nc1ccncn1", "anion": "CCOC1CCC[C-]1C(=O)Nc1ccncn1", "electron_affinity_ev": 2.103}
{"radical": "Nc1coc(C[O])n1", "anion": "Nc1coc(C[O-])n1", "electron_affinity_ev": 2.212}
{"radical": "CS(=O)(=O)CO[CH]C(=O)O", "anion": "CS(=O)(=O)CO[CH-]C(=O)O", "electron_affinity_ev": 2.226}
{"radical": "CS(=O)(=O)[CH]OCC(=O)O", "anion": "CS(=O)(=O)[CH-]OCC(=O)O", "electron_affinity_ev": 2.395}
{"radical": "[CH2]S(=O)(=O)COCC(=O)O", "anion": "[CH2-]S(=O)(=O)COCC(=O)O", "electron_affinity_ev": 3.004}
{"radical": "CC(=O)NCNC(=O)C(N)[S]", "anion": "CC(=O)NCNC(=O)C(N)[S-]", "electron_affinity_ev": 3.034}
{"radical": "CC(=O)[N]CNC(=O)C(N)S", "anion": "CC(=O)[N-]CNC(=O)C(N)S", "electron_affinity_ev": 3.253}
{"radical": "[S]c1ncno1", "anion": "[S-]c1ncno1", "electron_affinity_ev": 3.402}
{"radical": "CC(=O)NC[N]C(=O)C(N)S", "anion": "CC(=O)NC[N-]C(=O)C(N)S", "electron_affinity_ev": 3.462}
{"radical": "CCOC1CCCC1C(=O)[N]c1ccncn1", "anion": "CCOC1CCCC1C(=O)[N-]c1ccncn1", "electron_affinity_ev": 3.628}
{"radical": "CS(=O)(=O)COCC([O])=O", "anion": "CS(=O)(=O)COCC(=O)[O-]", "electron_affinity_ev": 4.249}